# Computed electron affinities of radicals (gas phase, 298.15 K, ±0.5 kcal/mol)

radical	anion	electron affinity (kcal/mol)
[O]C(=O)CC(=O)C=CCF	O=C([O-])CC(=O)C=CCF	91.6
O=C(O)[CH]C(=O)C=CCF	O=C(O)[CH-]C(=O)C=CCF	80.9
[O]C(=O)CC(=O)C=CCO	O=C([O-])CC(=O)C=CCO	92.5
O=C(O)[CH]C(=O)C=CCO	O=C(O)[CH-]C(=O)C=CCO	79.5
[O]CC=CC(=O)CC(=O)O	O=C(O)CC(=O)C=CC[O-]	67.0
[O]C(=O)CC(=O)C=COC(F)(F)F	O=C([O-])CC(=O)C=COC(F)(F)F	95.6
O=C(O)[CH]C(=O)C=COC(F)(F)F	O=C(O)[CH-]C(=O)C=COC(F)(F)F	83.6
[O]C(=O)CC=CC(=O)CC(F)F	O=C([O-])CC=CC(=O)CC(F)F	93.8
O=C(O)[CH]C=CC(=O)CC(F)F	O=C(O)[CH-]C=CC(=O)CC(F)F	66.5
O=C([CH]C(F)F)C=CCC(=O)O	O=C(C=CCC(=O)O)[CH-]C(F)F	84.2